**Geometry and vibrations (calculated, isolated molecules, Å, at the energy minimum)**

CC(=O)c1nnc(N(CO[C@]23CCC[C@H]2CCC3)NC(C)(C)C)[nH]1, C17H29N5O2:

53
CC(=O)c1nnc(N(CO[C@]23CCC[C@H]2CCC3)NC(C)(C)C)[nH]1
C 0.29 -0.43 -6.11
C -0.70 -0.26 -5.00
O -1.83 0.18 -5.16
C -0.27 -0.66 -3.66
N 0.90 -1.14 -3.30
N 0.86 -1.37 -1.95
C -0.35 -1.02 -1.54
N -0.83 -1.15 -0.25
C 0.18 -0.99 0.77
O 0.45 0.38 0.92
C 1.73 0.68 1.49
C 1.96 0.01 2.84
C 2.75 1.04 3.64
C 2.04 2.35 3.28
C 1.77 2.21 1.77
C 2.87 2.78 0.87
C 2.96 1.77 -0.28
C 2.85 0.44 0.46
N -2.03 -0.40 -0.06
C -3.14 -1.19 0.50
C -2.79 -1.91 1.80
C -3.57 -2.21 -0.55
C -4.25 -0.18 0.75
N -1.09 -0.57 -2.57
H 1.19 0.16 -5.90
H 0.61 -1.47 -6.18
H -0.16 -0.10 -7.04
H 1.06 -1.54 0.44
H -0.20 -1.41 1.70
H 2.46 -0.96 2.76
H 0.99 -0.15 3.33
H 2.76 0.84 4.71
H 3.78 1.07 3.30
H 2.62 3.24 3.51
H 1.10 2.41 3.83
H 0.80 2.64 1.49
H 3.82 2.79 1.41
H 2.66 3.80 0.55
H 3.88 1.86 -0.86
H 2.11 1.89 -0.95
H 3.78 0.23 0.99
H 2.63 -0.40 -0.20
H -1.81 0.39 0.54
H -2.44 -1.21 2.55
H -3.67 -2.42 2.20
H -2.02 -2.66 1.63
H -3.90 -1.70 -1.46
H -2.75 -2.87 -0.80
H -4.40 -2.81 -0.17
H -4.51 0.34 -0.17
H -5.14 -0.69 1.13
H -3.95 0.56 1.50
H -2.02 -0.19 -2.51

Harmonic vibrations (cm^-1): 18, 20, 32, 38, 45, 55, 67, 81, 98, 120, 134, 145, 170, 182, 204, 226, 229, 266, 274, 277, 309, 317, 326, 335, 344, 376, 384, 389, 411, 439, 470, 492, 504, 530, 539, 562, 569, 586, 594, 632, 641, 688, 713, 728, 747, 761, 763, 827, 837, 857, 893, 896, 931, 934, 938, 944, 954, 960, 961, 966, 979, 995, 1005, 1016, 1029, 1033, 1046, 1049, 1053, 1066, 1068, 1073, 1077, 1093, 1101, 1125, 1175, 1177, 1180, 1213, 1217, 1220, 1240, 1259, 1265, 1273, 1275, 1283, 1292, 1301, 1321, 1333, 1337, 1343, 1347, 1354, 1368, 1371, 1396, 1398, 1403, 1424, 1426, 1436, 1469, 1475, 1478, 1482, 1486, 1488, 1493, 1493, 1494, 1498, 1507, 1508, 1512, 1513, 1518, 1522, 1530, 1545, 1620, 1736, 3023, 3028, 3030, 3032, 3032, 3037, 3040, 3043, 3048, 3058, 3073, 3076, 3091, 3094, 3099, 3104, 3106, 3106, 3109, 3111, 3116, 3118, 3122, 3128, 3129, 3132, 3171, 3476, 3662
Zero-point energy: 290.1 kcal/mol
Entropy at 298.15 K (vibrations below 60 cm^-1 counted as 60): 685.6 J/(mol K)
Rotational constants (GHz): 0.291, 0.166, 0.119

CC(=O)c1nnc(P(C)C)c(NO)c1C(N)=O, C9H13N4O3P:

30
CC(=O)c1nnc(P(C)C)c(NO)c1C(N)=O
C -3.25 0.43 -2.19
C -1.95 -0.31 -2.31
O -1.69 -1.02 -3.26
C -1.00 -0.21 -1.14
N -1.66 -0.39 0.01
N -0.98 -0.40 1.15
C 0.33 -0.23 1.16
P 1.17 -0.26 2.81
C 0.19 -1.57 3.63
C 0.37 1.23 3.52
C 1.08 -0.01 -0.03
N 2.42 0.24 0.10
O 3.27 -0.11 -0.95
C 0.38 0.01 -1.24
C 1.08 0.49 -2.49
N 0.89 -0.22 -3.62
O 1.80 1.48 -2.44
H -3.04 1.50 -2.11
H -3.75 0.14 -1.27
H -3.86 0.23 -3.06
H 0.45 -2.54 3.20
H 0.45 -1.58 4.68
H -0.88 -1.40 3.51
H -0.71 1.18 3.42
H 0.64 1.31 4.58
H 0.74 2.12 3.01
H 2.83 -0.05 0.98
H 3.23 0.68 -1.52
H 1.29 0.17 -4.46
H 0.17 -0.91 -3.67

Harmonic vibrations (cm^-1): 12, 47, 58, 63, 87, 132, 135, 144, 157, 185, 203, 217, 224, 238, 256, 274, 293, 301, 337, 341, 411, 423, 484, 516, 524, 551, 569, 589, 596, 641, 664, 672, 690, 696, 712, 737, 779, 821, 837, 885, 894, 922, 950, 979, 1023, 1046, 1082, 1121, 1146, 1175, 1227, 1283, 1313, 1327, 1345, 1390, 1415, 1424, 1459, 1460, 1470, 1472, 1473, 1475, 1484, 1523, 1558, 1585, 1637, 1718, 1754, 3034, 3040, 3051, 3129, 3130, 3130, 3133, 3145, 3174, 3527, 3539, 3630, 3688
Zero-point energy: 142.9 kcal/mol
Entropy at 298.15 K (vibrations below 60 cm^-1 counted as 60): 572.8 J/(mol K)
Rotational constants (GHz): 0.628, 0.321, 0.236

CC(=O)c1nnc(S(=O)(=O)NC#C[C@@H]2CC[C@@H]3CCC[C@@H]32)o1, C14H17N3O4S:

39
CC(=O)c1nnc(S(=O)(=O)NC#C[C@@H]2CC[C@@H]3CCC[C@@H]32)o1
C 3.83 -2.18 -0.07
C 2.60 -2.60 0.66
O 2.55 -2.90 1.83
C 1.35 -2.63 -0.15
N 1.22 -2.32 -1.41
N -0.13 -2.48 -1.71
C -0.67 -2.87 -0.61
S -2.40 -3.22 -0.37
O -2.65 -2.98 1.00
O -2.69 -4.45 -1.02
N -3.11 -2.05 -1.26
C -2.82 -0.76 -0.94
C -2.51 0.34 -0.56
C -2.04 1.65 -0.12
C -1.36 2.49 -1.21
C -0.69 3.59 -0.41
C -0.10 2.86 0.81
C 1.34 2.34 0.59
C 1.36 0.99 1.29
C 0.02 0.39 0.87
C -0.96 1.57 0.99
O 0.18 -3.00 0.42
H 3.71 -1.16 -0.43
H 3.99 -2.81 -0.94
H 4.68 -2.24 0.61
H -3.17 -2.29 -2.24
H -2.89 2.22 0.27
H -2.07 2.85 -1.96
H -0.62 1.87 -1.73
H -1.44 4.31 -0.08
H 0.07 4.13 -0.97
H -0.13 3.48 1.70
H 2.09 3.04 0.96
H 1.52 2.20 -0.48
H 1.39 1.11 2.37
H 2.21 0.37 1.00
H -0.29 -0.47 1.47
H 0.07 0.07 -0.17
H -1.44 1.55 1.97

Harmonic vibrations (cm^-1): 11, 24, 40, 48, 61, 73, 97, 101, 106, 121, 131, 186, 196, 200, 242, 274, 284, 306, 347, 349, 373, 386, 406, 441, 481, 494, 496, 519, 532, 547, 566, 595, 618, 632, 653, 688, 708, 731, 775, 796, 862, 876, 906, 912, 918, 935, 961, 969, 971, 984, 1000, 1003, 1030, 1035, 1048, 1049, 1063, 1090, 1130, 1132, 1148, 1204, 1210, 1215, 1224, 1238, 1252, 1258, 1277, 1301, 1309, 1320, 1323, 1333, 1342, 1351, 1361, 1372, 1376, 1388, 1394, 1424, 1468, 1475, 1476, 1491, 1496, 1498, 1506, 1519, 1525, 1557, 1778, 2338, 3024, 3025, 3036, 3041, 3042, 3050, 3055, 3066, 3081, 3090, 3096, 3099, 3105, 3113, 3128, 3176, 3561
Zero-point energy: 193.0 kcal/mol
Entropy at 298.15 K (vibrations below 60 cm^-1 counted as 60): 625.4 J/(mol K)
Rotational constants (GHz): 0.320, 0.240, 0.158

CC(=O)c1nnc(S(=O)(=O)NC#C[C@@H]2CC[C@H]3CCC[C@@H]32)o1, C14H17N3O4S:

39
CC(=O)c1nnc(S(=O)(=O)NC#C[C@@H]2CC[C@H]3CCC[C@@H]32)o1
C 2.69 -2.91 -0.55
C 2.33 -1.90 0.50
O 1.96 -2.16 1.61
C 2.45 -0.47 0.08
N 2.69 -0.02 -1.12
N 2.66 1.36 -1.02
C 2.41 1.61 0.23
S 2.19 3.22 0.95
O 3.24 4.05 0.49
O 1.89 2.99 2.31
N 0.83 3.75 0.19
C -0.27 2.97 0.28
C -1.18 2.19 0.44
C -2.26 1.23 0.66
C -2.04 0.47 2.02
C -1.48 -0.94 1.66
C -1.13 -0.82 0.19
C -1.12 -1.95 -0.82
C -1.29 -1.20 -2.17
C -1.89 0.21 -1.83
C -2.23 0.08 -0.35
O 2.26 0.51 0.99
H 2.19 -2.68 -1.49
H 2.42 -3.90 -0.19
H 3.76 -2.86 -0.74
H 1.04 4.18 -0.71
H -3.21 1.76 0.66
H -1.35 1.02 2.65
H -2.98 0.39 2.55
H -2.26 -1.70 1.79
H -0.64 -1.22 2.29
H -0.20 -0.25 0.10
H -0.21 -2.56 -0.80
H -1.96 -2.61 -0.64
H -1.94 -1.75 -2.85
H -0.33 -1.08 -2.67
H -1.13 0.98 -1.97
H -2.74 0.46 -2.46
H -3.17 -0.46 -0.25

Harmonic vibrations (cm^-1): 6, 17, 30, 48, 55, 68, 73, 100, 104, 112, 130, 155, 177, 204, 212, 256, 258, 309, 331, 348, 370, 385, 402, 439, 445, 486, 500, 514, 549, 557, 576, 598, 630, 635, 651, 707, 728, 737, 744, 768, 822, 856, 872, 900, 909, 938, 966, 969, 978, 984, 989, 1002, 1020, 1046, 1052, 1061, 1094, 1133, 1141, 1149, 1153, 1181, 1213, 1214, 1229, 1246, 1252, 1254, 1266, 1290, 1298, 1302, 1318, 1326, 1332, 1355, 1372, 1381, 1387, 1398, 1405, 1423, 1469, 1475, 1480, 1492, 1494, 1503, 1514, 1520, 1522, 1554, 1775, 2330, 2990, 3004, 3040, 3046, 3050, 3054, 3061, 3069, 3078, 3090, 3100, 3108, 3116, 3126, 3128, 3175, 3558
Zero-point energy: 192.7 kcal/mol
Entropy at 298.15 K (vibrations below 60 cm^-1 counted as 60): 632.9 J/(mol K)
Rotational constants (GHz): 0.347, 0.250, 0.188

CC(=O)c1nnc(S(=O)(=O)Nc2cocn2)n1C(F)(F)F, C8H6F3N5O4S:

27
CC(=O)c1nnc(S(=O)(=O)Nc2cocn2)n1C(F)(F)F
C -3.25 -0.99 -2.63
C -2.44 0.22 -2.26
O -2.39 1.23 -2.91
C -1.64 0.08 -1.01
N -1.37 -1.07 -0.46
N -0.52 -0.84 0.60
C -0.31 0.45 0.66
S 0.78 1.13 1.90
O -0.02 1.66 2.94
O 1.75 1.89 1.20
N 1.51 -0.19 2.48
C 2.42 -0.94 1.72
C 3.31 -0.57 0.77
O 3.95 -1.71 0.37
C 3.42 -2.68 1.12
N 2.50 -2.30 1.94
N -1.00 1.10 -0.33
C -1.13 2.53 -0.54
F -2.40 2.84 -0.72
F -0.68 3.16 0.53
F -0.43 2.92 -1.59
H -4.01 -1.17 -1.87
H -2.62 -1.87 -2.66
H -3.72 -0.81 -3.60
H 0.93 -0.75 3.09
H 3.58 0.36 0.31
H 3.79 -3.68 0.97

Harmonic vibrations (cm^-1): 17, 30, 42, 52, 66, 84, 113, 120, 144, 153, 167, 182, 203, 241, 274, 307, 328, 342, 376, 379, 424, 453, 477, 526, 534, 563, 573, 604, 614, 629, 635, 694, 700, 710, 730, 760, 775, 788, 861, 928, 951, 968, 1015, 1026, 1049, 1077, 1084, 1087, 1169, 1188, 1212, 1244, 1264, 1269, 1279, 1314, 1343, 1376, 1398, 1429, 1443, 1469, 1470, 1475, 1477, 1521, 1560, 1660, 1774, 3057, 3132, 3176, 3290, 3330, 3578
Zero-point energy: 105.4 kcal/mol
Entropy at 298.15 K (vibrations below 60 cm^-1 counted as 60): 588.8 J/(mol K)
Rotational constants (GHz): 0.479, 0.213, 0.175